**Computed heats of reaction (gas phase, 298.15 K, machine-learned potential, ±0.7 kcal/mol)**

| reaction | type | ΔH (kcal/mol) | ΔG (kcal/mol) |
| --- | --- | --- | --- |
| COc1ccc(C(C)(O)OC)nn1 -> COc1ccc(C(C)=O)nn1 + CO | reverse of the addition of methanol to the carbonyl group | 8.7 | -4.9 |
| COc1nnc(C(C)=O)cc1[N+](=O)[O-] + O -> COc1ccc(C(C)=O)nn1 + O[N+](=O)[O-] | reverse of the nitration of the aromatic ring with nitric acid | 20.4 | 19.2 |
| COc1ccc(C(C)O)nn1 -> COc1ccc(C(C)=O)nn1 + [H][H] | reverse of the hydrogenation of the C=O bond | 13.5 | 4.3 |
| COc1ccc(C(=O)CCl)nn1 + Cl -> COc1ccc(C(C)=O)nn1 + ClCl | reverse of the chlorination of a saturated carbon | 24.1 | 23.4 |
| COc1ccc(C(C)(O)C#N)nn1 -> COc1ccc(C(C)=O)nn1 + C#N | reverse of the addition of hydrogen cyanide to the carbonyl group | 8.8 | -3.0 |
| CC=O + COc1ccc(C)nn1 -> COc1ccc(C(C)=O)nn1 + C | reverse of the exchange of groups with methane | -10.1 | -7.6 |
| CC(=O)c1ccc(OCCl)nn1 + Cl -> COc1ccc(C(C)=O)nn1 + ClCl | reverse of the chlorination of a saturated carbon | 28.2 | 27.5 |
| COc1cc(Cl)c(C(C)=O)nn1 + Cl -> COc1ccc(C(C)=O)nn1 + ClCl | reverse of the chlorination of the aromatic ring | 23.0 | 22.4 |